Computed reaction enthalpies from bond strengths (isolated molecules, 298.15 K, bond dissociation enthalpies in kcal/mol, ±0.6 kcal/mol)

NC(C=O)C(=O)OCC(F)(F)F + water, O → NC(C=O)C(=O)O + OCC(F)(F)F; broken C-O in NC(C=O)C(=O)OCC(F)(F)F 99.5, O-H in water, O 118.6; formed C-O in NC(C=O)C(=O)O 111.4, O-H in OCC(F)(F)F 107.5; ΔH 218.1 - 218.9 = -0.8 kcal/mol